Deprotonation enthalpies (computed, isolated molecules, 298.15 K, ±0.02 eV)

**CC(CN)CCBr**

ion formed: atom | deprotonation enthalpy (eV)
CC(C[NH-])CCBr: N | 16.847

**CC(CN)CCC(N)=O**

CC(CN)CCC([NH-])=O: N | 15.549
CC(CN)C[CH-]C(N)=O: C | 16.127

**CC(CN)CCF**

CC(C[NH-])CCF: N | 16.902

**CC(CN)CCN(C)C**

CC(C[NH-])CCN(C)C: N | 17.100

**CC(CN)CC[N+](=O)[O-]**

CC(CN)C[CH-][N+](=O)[O-]: C | 15.184
CC(C[NH-])CC[N+](=O)[O-]: N | 16.626

**CC(CO)CCCN**

CC(C[O-])CCCN: O | 15.918

**CC(CO)CCCO**

CC(CO)CCC[O-]: O | 15.448
CC(C[O-])CCCO: O | 15.472

**CC(CO)CCF**

CC(C[O-])CCF: O | 16.022